# Computed reaction energies (gas phase, 298.15 K, from a machine-learned potential, ±0.8 kcal/mol)

reaction                                                                                       reaction enthalpy (kcal/mol)
C=CC(OC#N)c1ccccc1 + nitric acid, O[N+](=O)[O-] = C=CC(OC#N)c1ccc([N+](=O)[O-])cc1 + water, O  -29.2
C=CC(OC#N)c1ccccc1 + hydrogen chloride, Cl = N#COC(CCCl)c1ccccc1                               -16.7
C=CC(OC#N)c1ccccc1 + chlorine, ClCl = C=CC(OC#N)c1ccc(Cl)cc1 + hydrogen chloride, Cl           -29.0
C=CC(OC#N)c1ccccc1 + bromine, BrBr = N#COC(c1ccccc1)C(Br)CBr                                   -27.9